Deprotonation enthalpies of CC(C)OC(=O)c1ccccc1N, computed (gas phase, 298.15 K, from a machine-learned potential, ±0.6 kcal/mol):

| ion formed | atom | deprotonation enthalpy (kcal/mol) |
| --- | --- | --- |
| CC(C)OC(=O)c1ccccc1[NH-] | N | 359.5 |